## Proton affinities, calculated (isolated molecules, 298.15 K, ±0.02 eV)

### FC(F)(F)CSCCl

ion formed	atom	proton affinity (eV)
FC(F)(F)C[SH+]CCl	S	7.794

### FC(F)(F)CSCS

ion formed	atom	proton affinity (eV)
FC(F)(F)C[SH+]CS	S	8.082
FC(F)(F)CSC[SH2+]	S	8.007